## Isomers (calculated, isolated molecules, 298.15 K, ±0.9 kJ/mol)

### C12H16N2Si

isomer: enthalpy above the lowest of these (kJ/mol)
- C[Si](C)(C)/C=N/Cc1ccc(C#N)cc1: 0
- C[Si](C)(C)/C=N\Cc1ccc(C#N)cc1: 13

### C5H6N2O3

- OCc1ocnc1/C=N/O: 0
- OCc1ocnc1/C=N\O: 8